Calculated bond strengths (gas phase, 298.15 K, machine-learned potential, ±0.019 eV):

**O=Cc1ccncc1S**

bond: radicals formed, bond dissociation enthalpy (eV)
C-H: O=Cc1[c]cncc1S + [H], 4.919
C-H: O=Cc1c[c]ncc1S + [H], 4.724
C-H: O=Cc1ccn[c]c1S + [H], 4.673
C-C: [CH]=O + Sc1[c]ccnc1, 4.238
C-H: O=[C]c1ccncc1S + [H], 3.982
C-S: O=Cc1[c]cncc1 + [SH], 3.939
S-H: O=Cc1ccncc1[S] + [H], 3.604

**Sc1cc(Cl)on1**

C-H: Sc1[c]c(Cl)on1 + [H], 5.330
C-Cl: Sc1c[c]on1 + [Cl], 4.301
C-S: [SH] + Clc1c[c]no1, 3.977
S-H: [S]c1cc(Cl)on1 + [H], 3.681

**OCC(Br)CO**

O-H: [O]CC(Br)CO + [H], 4.583
C-H: OC[C](Br)CO + [H], 4.299
C-O: [OH] + [CH2]C(Br)CO, 4.003
C-C: [CH2]O + OC[CH]Br, 3.830
C-H: O[CH]C(Br)CO + [H], 3.760
C-Br: OC[CH]CO + [Br], 3.168